**Reaction energies (computed, isolated molecules, 298.15 K, from a machine-learned potential, ±0.03 eV)**

reaction,type,reaction enthalpy (eV),ΔG (eV)
O=Cc1ccc(C=O)nn1 + chlorine (ClCl) ⇌ O=Cc1cc(Cl)c(C=O)nn1 + hydrogen chloride (Cl),chlorination of the aromatic ring,-1.028,-1.027
O=Cc1ccc(Cl)nn1 + methylamine (CN) ⇌ CN=Cc1ccc(Cl)nn1 + water (O),imine formation with methylamine,-0.332,-0.276
O=Cc1ccc(F)nn1 + chlorine (ClCl) ⇌ O=Cc1nnc(F)cc1Cl + hydrogen chloride (Cl),chlorination of the aromatic ring,-1.021,-1.006
O=Cc1cccnn1 + hydrogen cyanide (C#N) ⇌ N#CC(O)c1cccnn1,addition of hydrogen cyanide to the carbonyl group,-0.515,-0.033
O=[N+]([O-])c1ccc(Br)nn1 + hydrogen chloride (Cl) ⇌ O=[N+]([O-])c1ccc(Cl)nn1 + hydrogen bromide (Br),exchange of bromine for chlorine,0.025,0.026
O=[N+]([O-])c1ccc(Cc2ccccc2)nn1 + chlorine (ClCl) ⇌ O=[N+]([O-])c1ccc(C(Cl)c2ccccc2)nn1 + hydrogen chloride (Cl),chlorination of a saturated carbon,-1.157,-1.125
O=[N+]([O-])c1ccc(O)nn1 + 3 hydrogen ([H][H]) ⇌ Nc1ccc(O)nn1 + 2 water (O),reduction of the nitro group with hydrogen,-5.124,-4.977
OCc1ccc(-c2ccccc2)nn1 + chlorine (ClCl) ⇌ OC(Cl)c1ccc(-c2ccccc2)nn1 + hydrogen chloride (Cl),chlorination of a saturated carbon,-1.434,-1.387
OCc1ccc(C(F)(F)F)nn1 + nitric acid (O[N+](=O)[O-]) ⇌ O=[N+]([O-])c1cc(C(F)(F)F)nnc1CO + water (O),nitration of the aromatic ring with nitric acid,-0.967,-0.884
OCc1ccc(C2CC2)nn1 + hydrogen ([H][H]) ⇌ CC(C)c1ccc(CO)nn1,opening of the three-membered ring with hydrogen,-1.544,-1.203
OCc1ccc(Cc2ccccc2)nn1 + chlorine (ClCl) ⇌ OCc1ccc(Cc2ccc(Cl)cc2)nn1 + hydrogen chloride (Cl),chlorination of the aromatic ring,-1.267,-1.237
OCc1ccc(Cl)nn1 + chlorine (ClCl) ⇌ OCc1cc(Cl)c(Cl)nn1 + hydrogen chloride (Cl),chlorination of the aromatic ring,-1.140,-1.115